Relaxed molecules: calculated positions (Å); atoms in the order of the SMILES, hydrogens last

CC(=O)N(C)CC(C)(C)C

C1: at (2.907, -1.338, -1.009)
C2: at (1.578, -0.646, -1.206)
O3: at (1.400, 0.124, -2.137)
N4: at (0.601, -0.907, -0.287)
C5: at (0.723, -1.987, 0.676)
C6: at (-0.737, -0.384, -0.538)
C7: at (-1.092, 0.898, 0.227)
C8: at (-2.525, 1.263, -0.153)
C9: at (-0.154, 2.034, -0.170)
C10: at (-1.007, 0.677, 1.734)
H11: at (2.799, -2.422, -1.018)
H12: at (3.360, -1.056, -0.059)
H13: at (3.557, -1.033, -1.821)
H14: at (0.500, -2.959, 0.229)
H15: at (1.721, -2.018, 1.101)
H16: at (0.022, -1.816, 1.488)
H17: at (-1.454, -1.167, -0.273)
H18: at (-0.819, -0.191, -1.607)
H19: at (-2.832, 2.177, 0.356)
H20: at (-2.612, 1.429, -1.227)
H21: at (-3.222, 0.471, 0.128)
H22: at (0.879, 1.797, 0.086)
H23: at (-0.435, 2.948, 0.357)
H24: at (-0.193, 2.219, -1.242)
H25: at (-1.305, 1.583, 2.263)
H26: at (-1.670, -0.129, 2.056)
H27: at (0.010, 0.434, 2.042)

C#CC[C@H](C=C)O/C=C\Br

C1: at (3.007, 0.618, -2.355)
C2: at (2.241, 0.877, -1.462)
C3: at (1.309, 1.154, -0.373)
C4: at (0.471, -0.073, -0.010)
C5: at (-0.380, -0.535, -1.154)
C6: at (-1.709, -0.470, -1.173)
O7: at (-0.307, 0.325, 1.112)
C8: at (-0.815, -0.691, 1.842)
C9: at (-1.747, -0.515, 2.775)
Br10: at (-2.498, 1.165, 3.135)
H11: at (3.687, 0.407, -3.142)
H12: at (0.632, 1.962, -0.651)
H13: at (1.858, 1.470, 0.513)
H14: at (1.149, -0.879, 0.292)
H15: at (0.166, -0.921, -2.006)
H16: at (-2.268, -0.080, -0.333)
H17: at (-2.264, -0.805, -2.036)
H18: at (-0.418, -1.682, 1.651)
H19: at (-2.114, -1.330, 3.373)

Br[C@@H]1C=C[C@@H](C2CCC2)C=C1

Br1: at (-0.744, -3.446, -3.148)
C2: at (-1.292, -2.379, -1.550)
C3: at (-1.470, -0.967, -1.970)
C4: at (-0.723, 0.025, -1.483)
C5: at (0.343, -0.158, -0.450)
C6: at (0.098, 0.761, 0.744)
C7: at (0.185, 2.290, 0.534)
C8: at (0.852, 2.393, 1.922)
C9: at (1.204, 0.893, 1.816)
C10: at (0.464, -1.581, -0.005)
C11: at (-0.278, -2.581, -0.487)
H12: at (-2.239, -2.852, -1.304)
H13: at (-2.235, -0.770, -2.709)
H14: at (-0.900, 1.037, -1.827)
H15: at (1.303, 0.151, -0.886)
H16: at (-0.852, 0.497, 1.214)
H17: at (-0.741, 2.836, 0.366)
H18: at (0.891, 2.529, -0.263)
H19: at (1.669, 3.100, 2.044)
H20: at (0.113, 2.568, 2.702)
H21: at (1.127, 0.281, 2.711)
H22: at (2.189, 0.751, 1.369)
H23: at (1.189, -1.787, 0.773)
H24: at (-0.151, -3.589, -0.115)

C=C[C@H](F)OC/C=C\c1ccco1

C1: at (2.762, -1.459, 3.883)
C2: at (2.756, -0.546, 2.917)
C3: at (2.002, -0.736, 1.649)
F4: at (2.913, -0.882, 0.601)
O5: at (1.223, 0.369, 1.418)
C6: at (0.350, 0.218, 0.298)
C7: at (-0.508, 1.441, 0.247)
C8: at (-1.457, 1.711, -0.659)
C9: at (-1.859, 0.892, -1.775)
C10: at (-2.794, 1.093, -2.749)
C11: at (-2.753, -0.055, -3.597)
C12: at (-1.800, -0.868, -3.079)
O13: at (-1.243, -0.312, -1.970)
H14: at (2.208, -2.383, 3.780)
H15: at (3.319, -1.312, 4.795)
H16: at (3.304, 0.384, 3.001)
H17: at (1.408, -1.656, 1.651)
H18: at (-0.252, -0.687, 0.426)
H19: at (0.935, 0.101, -0.615)
H20: at (-0.318, 2.161, 1.031)
H21: at (-2.001, 2.642, -0.575)
H22: at (-3.427, 1.957, -2.842)
H23: at (-3.348, -0.248, -4.471)
H24: at (-1.415, -1.829, -3.365)